# Isomers, computed (gas phase, 298.15 K)

## C7H11FO (±0.4 kcal/mol)

isomer: ΔH relative to the lowest isomer listed (kcal/mol)
- C=C[C@H](F)OC/C=C/C: 0.0
- C=C[C@H](C)OC/C=C/F: 7.4
- C=CCO[C@H](C=C)CF: 10.5
- C=CCOC/C=C/CF: 11.9

## C4H11NO2S (±0.18 kcal/mol)

- CSC[C@H](O)[C@H](N)O: 0.0
- CSC[C@H](O)[C@@H](N)O: 0.6

## C2H4ClN (±0.14 kcal/mol)

- N/C=C\Cl: 0.0
- N/C=C/Cl: 3.8

## C11H16O (±0.2 kcal/mol)

- C=C(C#CC)CO/C=C/C(C)C: 0.0
- C=C(C#CC)CO/C=C\C(C)C: 0.6

## C12H21NO4S (±0.3 kcal/mol)

- CCO[C@]12CCN[C@]1(OC)S[C@@H](C(=O)OC)CC2: 0.0
- CCO[C@]12CCN[C@]1(OC)S[C@H](C(=O)OC)CC2: 0.8
- CCO[C@]12CCN[C@@]1(OC)S[C@H](C(=O)OC)CC2: 3.1
- CCO[C@]12CCN[C@@]1(OC)S[C@@H](C(=O)OC)CC2: 3.5

## C12H19ClO2 (±0.2 kcal/mol)

- O=C(C[C@H]1CCCC[C@H]1Cl)[C@H]1CCCO1: 0.0
- O=C(C[C@H]1CCCC[C@H]1Cl)[C@@H]1CCCO1: 1.5
- O=C(C[C@H]1CCCC[C@@H]1Cl)[C@H]1CCCO1: 2.2
- O=C(C[C@H]1CCCC[C@@H]1Cl)[C@@H]1CCCO1: 3.0